Electron affinities of radicals, computed (isolated molecules, 298.15 K, ±2 kJ/mol)

radical: anion | electron affinity (kJ/mol)
- [CH2]C(=O)Oc1cccc(OCC=C)c1: C=CCOc1cccc(OC([CH2-])=O)c1 | 220
- [CH2]S(=O)(=O)c1cccc(OCC=C)c1: C=CCOc1cccc(S([CH2-])(=O)=O)c1 | 233